**Calculated proton affinities (isolated molecules, 298.15 K, ±0.02 eV)**

CC(=O)c1ncc(C)cn1:

ion formed,atom,proton affinity (eV)
CC(=O)c1ncc(C)c[nH+]1,N,9.614
CC(=[OH+])c1ncc(C)cn1,O,9.170

COC(=O)c1cc(C=O)n[nH]1:

ion formed,atom,proton affinity (eV)
COC(=O)c1cc(C=O)[nH+][nH]1,N,8.893
COC(=O)c1cc(C=[OH+])n[nH]1,O,8.642
COC(=[OH+])c1cc(C=O)n[nH]1,O,8.238
C[OH+]C(=O)c1cc(C=O)n[nH]1,O,7.312